## Vibrations of CC(=O)[C@H](Cl)CCCN, C6H12ClNO, computed (gas phase, harmonic)

Harmonic vibrations (cm^-1): 61, 83, 110, 115, 142, 190, 212, 254, 282, 315, 367, 416, 492, 536, 606, 710, 806, 843, 859, 894, 959, 991, 1007, 1038, 1054, 1114, 1141, 1162, 1194, 1229, 1282, 1290, 1334, 1374, 1387, 1392, 1414, 1432, 1479, 1483, 1486, 1497, 1524, 1657, 1778, 3000, 3044, 3050, 3052, 3058, 3092, 3106, 3129, 3138, 3168, 3489, 3575
Zero-point energy: 112.8 kcal/mol
Entropy at 298.15 K (vibrations below 60 cm^-1 counted as 60): 429.4 J/(mol K)
Rotational constants (GHz): 1.726, 0.999, 0.813